**Bonds broken and formed, calculated (gas phase, 298.15 K, bond dissociation enthalpies in kcal/mol, machine-learned potential, ±0.5 kcal/mol)**

Cc1cccc(OCO)c1 + chlorine, ClCl → Cc1cccc(OCO)c1Cl + hydrogen chloride, Cl
Broken: C-H in Cc1cccc(OCO)c1 112.6, Cl-Cl in chlorine, ClCl 57.8
Formed: C-Cl in Cc1cccc(OCO)c1Cl 95.9, H-Cl in hydrogen chloride, Cl 103.0
ΔH = 170.4 - 198.9 = -28.5 kcal/mol

Cc1cccc(OCS(C)(=O)=O)c1 + chlorine, ClCl → Cc1cc(OCS(C)(=O)=O)ccc1Cl + hydrogen chloride, Cl
Broken: C-H in Cc1cccc(OCS(C)(=O)=O)c1 113.6, Cl-Cl in chlorine, ClCl 57.8
Formed: C-Cl in Cc1cc(OCS(C)(=O)=O)ccc1Cl 98.0, H-Cl in hydrogen chloride, Cl 103.0
ΔH = 171.4 - 201.0 = -29.6 kcal/mol

Cc1cccc(OCS)c1 + hydrogen, [H][H] → Cc1cccc(O)c1 + methanethiol, CS
Broken: O-C in Cc1cccc(OCS)c1 59.5, H-H in hydrogen, [H][H] 104.1
Formed: O-H in Cc1cccc(O)c1 87.1, C-H in methanethiol, CS 94.8
ΔH = 163.6 - 181.9 = -18.3 kcal/mol

Cc1cccc(OC[N+](=O)[O-])c1 + hydrogen, [H][H] → O=[N+]([O-])CO + toluene, Cc1ccccc1
Broken: O-C in Cc1cccc(OC[N+](=O)[O-])c1 101.3, H-H in hydrogen, [H][H] 104.1
Formed: O-H in O=[N+]([O-])CO 108.4, C-H in toluene, Cc1ccccc1 112.4
ΔH = 205.4 - 220.8 = -15.4 kcal/mol

ClCOc1cccc(Br)c1 + chloromethane, CCl → methane, C + ClCOc1cc(Br)ccc1Cl
Broken: H-C in ClCOc1cccc(Br)c1 113.6, C-Cl in chloromethane, CCl 83.6
Formed: H-C in methane, C 104.7, C-Cl in ClCOc1cc(Br)ccc1Cl 94.6
ΔH = 197.2 - 199.3 = -2.1 kcal/mol

Clc1cccc(OCBr)c1 + methane, C → COc1cccc(Cl)c1 + bromomethane, CBr
Broken: O-C in Clc1cccc(OCBr)c1 66.9, C-H in methane, C 104.7
Formed: O-C in COc1cccc(Cl)c1 66.2, C-H in bromomethane, CBr 100.6
ΔH = 171.6 - 166.8 = 4.8 kcal/mol